**Calculated bonds broken and formed (gas phase, 298.15 K, bond dissociation enthalpies in kJ/mol, machine-learned potential, ±2 kJ/mol)**

C=COCC(=C)OC + N → C=C(COC=CN)OC + [H][H]
Broken: C-H in C=COCC(=C)OC 472.3, N-H in N 448.6
Formed: C-N in C=C(COC=CN)OC 425.9, H-H in [H][H] 435.4
ΔH = 920.9 - 861.3 = 59.6 kJ/mol

NC(=O)c1cc(F)ccn1 + F → FF + NC(=O)c1ccccn1
Broken: F-C in NC(=O)c1cc(F)ccn1 528.0, F-H in F 570.3
Formed: F-F in FF 160.4, C-H in NC(=O)c1ccccn1 469.8
ΔH = 1098.3 - 630.2 = 468.1 kJ/mol

CCCCCC(C)C + Cl → CC(C)CCCCl + CC
Broken: C-C in CCCCCC(C)C 370.0, Cl-H in Cl 431.1
Formed: C-Cl in CC(C)CCCCl 355.8, C-H in CC 422.8
ΔH = 801.1 - 778.6 = 22.5 kJ/mol